Acidities, calculated (gas phase, 298.15 K, machine-learned potential, ±0.6 kcal/mol):

CC(=O)CC=Cc1cccc(Br)c1:

ion formed,atom,deprotonation enthalpy (kcal/mol)
CC(=O)[CH-]C=Cc1cccc(Br)c1,C,339.2
[CH2-]C(=O)CC=Cc1cccc(Br)c1,C,357.9

CC(=O)CC=Cc1cccc(C(=O)O)c1:

ion formed,atom,deprotonation enthalpy (kcal/mol)
CC(=O)CC=Cc1cccc(C(=O)[O-])c1,O,334.6
CC(=O)[CH-]C=Cc1cccc(C(=O)O)c1,C,339.7
[CH2-]C(=O)CC=Cc1cccc(C(=O)O)c1,C,359.4

CC(=O)CC=Cc1cccc(C(C)C)c1:

ion formed,atom,deprotonation enthalpy (kcal/mol)
CC(=O)[CH-]C=Cc1cccc(C(C)C)c1,C,343.9
[CH2-]C(=O)CC=Cc1cccc(C(C)C)c1,C,358.4

CC(=O)CC=Cc1cccc(C(F)(F)F)c1:

ion formed,atom,deprotonation enthalpy (kcal/mol)
CC(=O)[CH-]C=Cc1cccc(C(F)(F)F)c1,C,337.9
[CH2-]C(=O)CC=Cc1cccc(C(F)(F)F)c1,C,356.3

CC(=O)CC=Cc1cccc(C=O)c1:

ion formed,atom,deprotonation enthalpy (kcal/mol)
CC(=O)[CH-]C=Cc1cccc(C=O)c1,C,338.0
[CH2-]C(=O)CC=Cc1cccc(C=O)c1,C,355.6

CC(=O)CC=Cc1cccc(Cl)c1:

ion formed,atom,deprotonation enthalpy (kcal/mol)
CC(=O)[CH-]C=Cc1cccc(Cl)c1,C,339.7
[CH2-]C(=O)CC=Cc1cccc(Cl)c1,C,358.2

CC(=O)CC=Cc1cccc(N(C)C)c1:

ion formed,atom,deprotonation enthalpy (kcal/mol)
CC(=O)[CH-]C=Cc1cccc(N(C)C)c1,C,345.2
[CH2-]C(=O)CC=Cc1cccc(N(C)C)c1,C,358.2

CC(=O)NCC=Cc1cccc(Br)c1:

ion formed,atom,deprotonation enthalpy (kcal/mol)
CC(=O)[N-]CC=Cc1cccc(Br)c1,N,352.1
[CH2-]C(=O)NCC=Cc1cccc(Br)c1,C,370.2

CC(=O)NCC=Cc1cccc(C#N)c1:

ion formed,atom,deprotonation enthalpy (kcal/mol)
CC(=O)[N-]CC=Cc1cccc(C#N)c1,N,349.3
[CH2-]C(=O)NCC=Cc1cccc(C#N)c1,C,367.7

CC(=O)NCC=Cc1cccc(C(=O)O)c1:

ion formed,atom,deprotonation enthalpy (kcal/mol)
CC(=O)NCC=Cc1cccc(C(=O)[O-])c1,O,336.0
CC(=O)[N-]CC=Cc1cccc(C(=O)O)c1,N,337.8

CC(=O)NCC=Cc1cccc(C(C)=O)c1:

ion formed,atom,deprotonation enthalpy (kcal/mol)
CC(=O)[N-]CC=Cc1cccc(C(C)=O)c1,N,348.0
[CH2-]C(=O)c1cccc(C=CCNC(C)=O)c1,C,358.4
[CH2-]C(=O)NCC=Cc1cccc(C(C)=O)c1,C,365.5